Calculated bond dissociation enthalpies of COC(CCN)=NCC(C)=O (isolated molecules, 298.15 K, machine-learned potential, ±0.5 kcal/mol)

{"bond": "N-H", "radicals_formed": "COC(CC[NH])=NCC(C)=O + [H]", "bond_dissociation_enthalpy_kcal_per_mol": 100.5}
{"bond": "C-H", "radicals_formed": "[CH2]OC(CCN)=NCC(C)=O + [H]", "bond_dissociation_enthalpy_kcal_per_mol": 100.4}
{"bond": "C-O", "radicals_formed": "C[O] + CC(=O)CN=[C]CCN", "bond_dissociation_enthalpy_kcal_per_mol": 96.8}
{"bond": "C-C", "radicals_formed": "CO[C]=NCC(C)=O + [CH2]CN", "bond_dissociation_enthalpy_kcal_per_mol": 96.6}
{"bond": "C-H", "radicals_formed": "[CH2]C(=O)CN=C(CCN)OC + [H]", "bond_dissociation_enthalpy_kcal_per_mol": 96.4}
{"bond": "C-H", "radicals_formed": "COC([CH]CN)=NCC(C)=O + [H]", "bond_dissociation_enthalpy_kcal_per_mol": 94.4}
{"bond": "C-H", "radicals_formed": "COC(C[CH]N)=NCC(C)=O + [H]", "bond_dissociation_enthalpy_kcal_per_mol": 91.9}
{"bond": "C-N", "radicals_formed": "[CH2]CC(=NCC(C)=O)OC + [NH2]", "bond_dissociation_enthalpy_kcal_per_mol": 88.1}
{"bond": "C-C", "radicals_formed": "COC(CCN)=NC[C]=O + [CH3]", "bond_dissociation_enthalpy_kcal_per_mol": 84.9}
{"bond": "C-H", "radicals_formed": "COC(CCN)=N[CH]C(C)=O + [H]", "bond_dissociation_enthalpy_kcal_per_mol": 82.8}
{"bond": "C-C", "radicals_formed": "[CH2]C(=NCC(C)=O)OC + [CH2]N", "bond_dissociation_enthalpy_kcal_per_mol": 77.2}
{"bond": "C-N", "radicals_formed": "COC(=[N])CCN + [CH2]C(C)=O", "bond_dissociation_enthalpy_kcal_per_mol": 74.9}
{"bond": "C-C", "radicals_formed": "[CH2]N=C(CCN)OC + C[C]=O", "bond_dissociation_enthalpy_kcal_per_mol": 73.8}
{"bond": "C-O", "radicals_formed": "[CH3] + CC(=O)CN=C([O])CCN", "bond_dissociation_enthalpy_kcal_per_mol": 73.6}